Calculated conformers (isolated molecules, atoms numbered as in the SMILES, hydrogens last, ±0.1 kcal/mol)

O/N=C(\O)C[SiH3]

conformer: shape | relative energy (kcal/mol)
- 1: H7-O1-N2-C3 178°; N2-C3-O4-H8 -1°; N2-C3-C5-Si6 -114°; hydrogen bond O4-H···O1 1.94 Å | 0.00
- 2: H7-O1-N2-C3 180°; N2-C3-O4-H8 -180°; N2-C3-C5-Si6 -1° | 5.93
- 3: H7-O1-N2-C3 0°; N2-C3-O4-H8 -180°; N2-C3-C5-Si6 0° | 6.88
- 4: H7-O1-N2-C3 -180°; N2-C3-O4-H8 177°; N2-C3-C5-Si6 -113° | 7.20

O/N=C(\S)CC(F)(F)F

- 1: H10-O1-N2-C3 180°; N2-C3-S4-H11 -4°; N2-C3-C5-C6 -110°; C3-C5-C6-F7 175° | 0.00
- 2: H10-O1-N2-C3 -180°; N2-C3-S4-H11 -178°; N2-C3-C5-C6 110°; C3-C5-C6-F7 -53° | 0.59
- 3: H10-O1-N2-C3 -10°; N2-C3-S4-H11 134°; N2-C3-C5-C6 -106°; C3-C5-C6-F7 -63° | 5.52

O/N=C(\S)CC1CC1

- 1: H9-O1-N2-C3 179°; N2-C3-S4-H10 -5°; N2-C3-C5-C6 -122°; C3-C5-C6-C7 -159° | 0.00
- 2: H9-O1-N2-C3 180°; N2-C3-S4-H10 0°; N2-C3-C5-C6 -110°; C3-C5-C6-C7 79° | 0.05
- 3: H9-O1-N2-C3 -180°; N2-C3-S4-H10 176°; N2-C3-C5-C6 -123°; C3-C5-C6-C7 -96° | 0.84
- 4: H9-O1-N2-C3 179°; N2-C3-S4-H10 -178°; N2-C3-C5-C6 -109°; C3-C5-C6-C7 80° | 0.91
- 5: H9-O1-N2-C3 179°; N2-C3-S4-H10 2°; N2-C3-C5-C6 -88°; C3-C5-C6-C7 48° | 1.36

O/N=C(/S)CF

- 1: H7-O1-N2-C3 180°; N2-C3-S4-H8 0°; N2-C3-C5-F6 -180° | 0.00
- 2: H7-O1-N2-C3 179°; N2-C3-S4-H8 180°; N2-C3-C5-F6 179° | 0.31

O/N=C(\S)CF

- 1: H7-O1-N2-C3 -178°; N2-C3-S4-H8 173°; N2-C3-C5-F6 -131° | 0.00
- 2: H7-O1-N2-C3 -179°; N2-C3-S4-H8 -3°; N2-C3-C5-F6 -121° | 0.11
- 3: H7-O1-N2-C3 -180°; N2-C3-S4-H8 180°; N2-C3-C5-F6 0° | 3.25
- 4: H7-O1-N2-C3 0°; N2-C3-S4-H8 180°; N2-C3-C5-F6 179° | 7.76

O/N=C(\S)Cc1ccc(C(F)(F)F)cc1

- 1: H16-O1-N2-C3 -179°; N2-C3-S4-H17 1°; N2-C3-C5-C6 112°; C3-C5-C6-C7 -61°; C8-C9-C10-F11 -65° | 0.00
- 2: H16-O1-N2-C3 179°; N2-C3-S4-H17 -3°; N2-C3-C5-C6 -114°; C3-C5-C6-C7 67°; C8-C9-C10-F11 162° | 0.04
- 3: H16-O1-N2-C3 180°; N2-C3-S4-H17 -175°; N2-C3-C5-C6 118°; C3-C5-C6-C7 -59°; C8-C9-C10-F11 150° | 0.43
- 4: H16-O1-N2-C3 -179°; N2-C3-S4-H17 -175°; N2-C3-C5-C6 119°; C3-C5-C6-C7 -58°; C8-C9-C10-F11 92° | 0.44